## Computed conformers of COC(F)(CP(C)C)OC (gas phase, atoms numbered as in the SMILES, hydrogens last, ±0.4 kJ/mol)

conformer: shape, ΔE (kJ/mol)
1: C1-O2-C3-F4 66°; O2-C3-C5-P6 75°; C3-C5-P6-C7 -75°; O2-C3-O9-C10 -179°, 0.00
2: C1-O2-C3-F4 63°; O2-C3-C5-P6 -61°; C3-C5-P6-C7 -87°; O2-C3-O9-C10 177°, 6.44
3: C1-O2-C3-F4 179°; O2-C3-C5-P6 -177°; C3-C5-P6-C7 -90°; O2-C3-O9-C10 55°, 7.52
4: C1-O2-C3-F4 64°; O2-C3-C5-P6 65°; C3-C5-P6-C7 57°; O2-C3-O9-C10 171°, 7.63
5: C1-O2-C3-F4 59°; O2-C3-C5-P6 40°; C3-C5-P6-C7 -85°; O2-C3-O9-C10 -63°, 8.73